Computed conformers (gas phase, atoms numbered as in the SMILES, hydrogens last, machine-learned potential, ±0.4 kJ/mol)

**C1C[C@H]2C[C@H]3CNC[C@@H]3[C@H]2CN1**

conformer	shape	relative energy (kJ/mol)
1	C4 on C3 equatorial; C9 on C10 axial	0.0
2	C4 on C3 equatorial; C9 on C10 axial	0.4
3	C4 on C3 equatorial; C9 on C10 axial	3.7
4	differs in other angles	9.5
5	differs in other angles	13.6

**C1C[C@H]2C[C@@H]3CNC[C@H]3[C@H]2CN1**

conformer	shape	relative energy (kJ/mol)
1	C4 on C3 axial; C9 on C10 equatorial	0.0
2	C4 on C3 axial; C9 on C10 equatorial	2.2
3	C4 on C3 axial; C9 on C10 equatorial	2.9
4	differs in other angles	8.7
5	differs in other angles	13.1